Computed geometry (gas phase, Å, at the energy minimum)

**CC(=O)C[C@H]1CC[C@@H]1C#N, C8H11NO**

Rotational constants (GHz): 2.447, 0.721, 0.614

21
CC(=O)C[C@H]1CC[C@@H]1C#N
C 0.8067 -1.3768 2.9662
C 0.7633 -1.2014 1.4709
O 1.1950 -2.0406 0.7118
C 0.1529 0.0876 0.9584
C 0.1699 0.1842 -0.5463
C -0.7478 -0.7238 -1.3904
C -0.9594 0.4598 -2.3585
C -0.5296 1.4013 -1.2056
C 0.2780 2.5715 -1.5104
N 0.9504 3.4811 -1.7548
H 1.2222 -2.3485 3.2121
H 1.4181 -0.5911 3.4108
H -0.1947 -1.2816 3.3862
H -0.8720 0.1512 1.3386
H 0.6931 0.9248 1.4113
H 1.1912 0.1107 -0.9192
H -1.6650 -0.9599 -0.8487
H -0.3145 -1.6384 -1.7805
H -0.2153 0.4645 -3.1516
H -1.9462 0.6204 -2.7826
H -1.3962 1.7050 -0.6176

**CC(=O)OCC(=O)/N=C/[N+](=O)[O-], C5H6N2O5**

Rotational constants (GHz): 2.058, 0.466, 0.422

18
CC(=O)OCC(=O)/N=C/[N+](=O)[O-]
C 2.5158 -2.0551 0.1769
C 1.4500 -1.0593 -0.1413
O 1.2783 -0.0011 0.4131
O 0.6416 -1.4868 -1.1331
C -0.4112 -0.5776 -1.4183
C -1.2759 -0.3723 -0.1855
O -1.5506 -1.2396 0.5947
N -1.8165 0.9315 -0.1103
C -1.3536 1.7019 0.7559
N -1.9297 3.0671 0.8721
O -2.7668 3.4236 0.0700
O -1.4807 3.7190 1.8065
H 2.9301 -2.4791 -0.7331
H 2.0650 -2.8634 0.7509
H 3.2874 -1.5786 0.7705
H -1.0069 -1.0371 -2.2028
H -0.0157 0.3760 -1.7617
H -0.5605 1.5307 1.4754

**CSc1ccc([N+](=O)[O-])cc1Cc1ccccc1, C14H13NO2S**

Rotational constants (GHz): 0.663, 0.243, 0.202

31
CSc1ccc([N+](=O)[O-])cc1Cc1ccccc1
C 1.3930 0.3388 -2.3431
S 0.9395 1.8859 -1.5210
C 1.0903 1.3752 0.1726
C 2.3596 1.3605 0.7532
C 2.5389 0.9809 2.0756
C 1.4151 0.6326 2.8043
N 1.5761 0.2294 4.2078
O 2.7053 0.2449 4.6743
O 0.5717 -0.0989 4.8223
C 0.1412 0.6515 2.2602
C -0.0400 1.0210 0.9294
C -1.4236 0.9906 0.3332
C -1.6184 -0.1700 -0.6175
C -2.1389 0.0386 -1.8925
C -2.3088 -1.0248 -2.7731
C -1.9587 -2.3138 -2.3865
C -1.4429 -2.5326 -1.1131
C -1.2732 -1.4670 -0.2365
H 1.3430 0.5398 -3.4110
H 0.6891 -0.4503 -2.0895
H 2.4069 0.0508 -2.0773
H 3.2098 1.6579 0.1558
H 3.5123 0.9618 2.5390
H -0.7000 0.3748 2.8779
H -1.6173 1.9188 -0.2025
H -2.1485 0.9225 1.1463
H -2.3948 1.0433 -2.2020
H -2.7094 -0.8454 -3.7610
H -2.0862 -3.1406 -3.0705
H -1.1708 -3.5318 -0.8032
H -0.8602 -1.6445 0.7487

**FCc1cc(-c2ccc(Cl)cc2)[nH]n1, C10H8ClFN2**

Rotational constants (GHz): 2.364, 0.219, 0.203

22
FCc1cc(-c2ccc(Cl)cc2)[nH]n1
F -0.2975 -3.7704 2.7624
C 0.8616 -3.5492 2.0262
C 0.8470 -2.1816 1.4461
C -0.1002 -1.6011 0.5788
C 0.3691 -0.3252 0.3421
C -0.1635 0.7726 -0.4628
C 0.6834 1.6896 -1.0894
C 0.1675 2.7377 -1.8403
C -1.2085 2.8624 -1.9736
Cl -1.8592 4.1640 -2.9073
C -2.0709 1.9566 -1.3689
C -1.5443 0.9191 -0.6135
N 1.5277 -0.2250 1.0425
N 1.8305 -1.3341 1.7345
H 1.7169 -3.6538 2.6896
H 0.8960 -4.3156 1.2532
H -0.9858 -2.0538 0.1706
H 1.7568 1.5742 -1.0168
H 0.8223 3.4434 -2.3291
H -3.1384 2.0741 -1.4808
H -2.2097 0.2247 -0.1201
H 2.0992 0.5915 1.1566